Relaxed molecules, computed positions (Å). Atoms in the order of the SMILES, hydrogens last

22
C7H12O2S
C -1.943 1.998 1.527
C -0.952 1.767 0.653
C -0.650 2.720 -0.466
C -0.146 0.557 0.786
C 0.865 0.221 -0.025
C 1.656 -1.023 0.132
O 1.302 -1.756 1.255
S 1.470 -2.174 -1.322
C -0.319 -2.280 -1.317
O 1.957 -3.455 -0.726
H -2.561 2.882 1.456
H -2.150 1.304 2.329
H -1.326 3.571 -0.439
H -0.752 2.229 -1.435
H 0.374 3.091 -0.396
H -0.388 -0.106 1.607
H 1.157 0.860 -0.851
H 2.732 -0.810 0.109
H 1.637 -2.656 1.090
H -0.570 -3.122 -1.958
H -0.656 -2.456 -0.298
H -0.738 -1.359 -1.715

SMILES: C=C(C)/C=C/[C@@H](O)[S@](C)=O

---

27
C11H11ClN2O2
N 1.588 2.887 1.736
C 1.247 1.904 1.231
C 0.842 0.622 0.600
N 1.980 -0.075 0.022
C 0.230 -0.251 1.719
C -0.104 -1.659 1.258
C 1.088 -2.577 1.264
O 2.098 -2.415 1.900
O 0.879 -3.663 0.499
C -0.202 0.914 -0.474
C -1.181 1.883 -0.251
C -2.180 2.112 -1.186
C -2.197 1.365 -2.357
Cl -3.440 1.643 -3.527
C -1.228 0.403 -2.602
C -0.233 0.181 -1.657
H 2.622 -0.363 0.749
H 2.475 0.528 -0.623
H 0.935 -0.301 2.549
H -0.668 0.249 2.076
H -0.559 -1.674 0.269
H -0.831 -2.106 1.939
H 1.667 -4.215 0.589
H -1.160 2.476 0.654
H -2.937 2.864 -1.015
H -1.254 -0.165 -3.521
H 0.523 -0.570 -1.836

SMILES: N#C[C@@](N)(CCC(=O)O)c1ccc(Cl)cc1